**Conformers, calculated (gas phase, atoms numbered as in the SMILES, hydrogens last, ±0.1 kcal/mol)**

**C=Cc1ccc(/C=N/O/C(C)=N/O)c(C(F)(F)F)c1C=O**

conformer: shape, ΔE (kcal/mol)
1: C1-C2-C3-C4 -30°; C5-C6-C7-N8 -15°; C7-N8-O9-C10 -161°; N8-O9-C10-C11 -167°; C10-N12-O13-H31 179°, 0.00
2: C1-C2-C3-C4 31°; C5-C6-C7-N8 5°; C7-N8-O9-C10 -173°; N8-O9-C10-C11 -173°; C10-N12-O13-H31 -179°, 0.09
3: C1-C2-C3-C4 -31°; C5-C6-C7-N8 -13°; C7-N8-O9-C10 -177°; N8-O9-C10-C11 -31°; C10-N12-O13-H31 -178°, 0.26
4: C1-C2-C3-C4 -32°; C5-C6-C7-N8 -21°; C7-N8-O9-C10 174°; N8-O9-C10-C11 28°; C10-N12-O13-H31 179°, 0.36

**C=Cc1ccc(/C=N/O/C(C)=N\O)c(C(F)(F)F)c1C=O**

1: C1-C2-C3-C4 32°; C5-C6-C7-N8 17°; C7-N8-O9-C10 -179°; N8-O9-C10-C11 -1°; C10-N12-O13-H31 180°, 0.00
2: C1-C2-C3-C4 32°; C5-C6-C7-N8 136°; C7-N8-O9-C10 -175°; N8-O9-C10-C11 6°; C10-N12-O13-H31 -180°, 2.01

**C=Cc1ccc(/C=N\O/C(C)=N/O)c(C(F)(F)F)c1C=O**

1: C1-C2-C3-C4 34°; C5-C6-C7-N8 -50°; C7-N8-O9-C10 175°; N8-O9-C10-C11 37°; C10-N12-O13-H31 178°, 0.00
2: C1-C2-C3-C4 33°; C5-C6-C7-N8 118°; C7-N8-O9-C10 175°; N8-O9-C10-C11 -36°; C10-N12-O13-H31 -178°, 0.63
3: C1-C2-C3-C4 -35°; C5-C6-C7-N8 56°; C7-N8-O9-C10 -176°; N8-O9-C10-C11 -37°; C10-N12-O13-H31 -178°, 0.72
4: C1-C2-C3-C4 34°; C5-C6-C7-N8 54°; C7-N8-O9-C10 -134°; N8-O9-C10-C11 -156°; C10-N12-O13-H31 178°, 0.97
5: C1-C2-C3-C4 33°; C5-C6-C7-N8 119°; C7-N8-O9-C10 160°; N8-O9-C10-C11 170°; C10-N12-O13-H31 -180°, 1.13

**C=Cc1ccc(/C=N\O/C(C)=N\O)c(C(F)(F)F)c1C=O**

1: C1-C2-C3-C4 32°; C5-C6-C7-N8 -35°; C7-N8-O9-C10 -176°; N8-O9-C10-C11 10°; C10-N12-O13-H31 -180°, 0.00
2: C1-C2-C3-C4 34°; C5-C6-C7-N8 114°; C7-N8-O9-C10 177°; N8-O9-C10-C11 -6°; C10-N12-O13-H31 180°, 0.28
3: C1-C2-C3-C4 -36°; C5-C6-C7-N8 115°; C7-N8-O9-C10 175°; N8-O9-C10-C11 -8°; C10-N12-O13-H31 -180°, 0.65
4: C1-C2-C3-C4 29°; C5-C6-C7-N8 54°; C7-N8-O9-C10 176°; N8-O9-C10-C11 -8°; C10-N12-O13-H31 178°, 2.37

**NC[C@@H]1[C@@H]2O[C@@H](O)C[C@@H]2[C@@H]1Sc1cc(CCO)c(C=O)cn1**

1: H23-N1-C2-C3 -52°; N1-C2-C3-C4 -76°; O5-C6-O7-H30 -58°; C9-C10-S11-C12 -173°; C10-S11-C12-C13 1°, 0.00
2: H23-N1-C2-C3 60°; N1-C2-C3-C4 -70°; O5-C6-O7-H30 -57°; C9-C10-S11-C12 74°; C10-S11-C12-C13 179°, 1.59
3: H23-N1-C2-C3 73°; N1-C2-C3-C4 -65°; O5-C6-O7-H30 56°; C9-C10-S11-C12 176°; C10-S11-C12-C13 180°, 2.97
4: H23-N1-C2-C3 -65°; N1-C2-C3-C4 -173°; O5-C6-O7-H30 -57°; C9-C10-S11-C12 74°; C10-S11-C12-C13 -180°, 3.25
5: H23-N1-C2-C3 -72°; N1-C2-C3-C4 -76°; O5-C6-O7-H30 -64°; C9-C10-S11-C12 172°; C10-S11-C12-C13 -178°, 3.72

**NC[C@@H]1[C@@H]2O[C@H](O)C[C@H]2[C@@H]1Sc1cc(CCO)c(C=O)cn1**

1: H23-N1-C2-C3 57°; N1-C2-C3-C4 -70°; O5-C6-O7-H30 52°; C9-C10-S11-C12 -172°; C10-S11-C12-C13 179°, 0.00
2: H23-N1-C2-C3 57°; N1-C2-C3-C4 -71°; O5-C6-O7-H30 51°; C9-C10-S11-C12 -173°; C10-S11-C12-C13 179°, 1.72
3: H23-N1-C2-C3 -177°; N1-C2-C3-C4 -72°; O5-C6-O7-H30 -52°; C9-C10-S11-C12 -173°; C10-S11-C12-C13 178°, 2.33